Dissociation curves of OCC#CCl and acetic acid, CC(=O)O, O···H, calculated (gas phase, molecules kept rigid in the shapes that they have in contact, zero with the same shapes far apart, machine-learned potential, ±0.1 kcal/mol):

distance (Å),interaction energy (kcal/mol)
1.44,-4.8
1.64,-10.5
1.84,-11.7
2.04,-11.0
2.24,-9.7
2.54,-7.5
2.84,-5.5
3.34,-3.3
3.84,-2.0
4.84,-0.8
5.84,-0.3
7.84,-0.1